Bonds broken and formed (computed, isolated molecules, 298.15 K, bond dissociation enthalpies in kcal/mol, from a machine-learned potential, ±0.6 kcal/mol):

CS(=O)(=O)c1ccc(C(F)(F)F)cc1 + chlorine (ClCl) → hydrogen chloride (Cl) + O=S(=O)(CCl)c1ccc(C(F)(F)F)cc1
Broken: H-C in CS(=O)(=O)c1ccc(C(F)(F)F)cc1 104.4, Cl-Cl in chlorine (ClCl) 57.8
Formed: H-Cl in hydrogen chloride (Cl) 103.0, C-Cl in O=S(=O)(CCl)c1ccc(C(F)(F)F)cc1 82.1
ΔH = 162.2 - 185.1 = -22.9 kcal/mol